Computed conformers (isolated molecules, atoms numbered as in the SMILES, hydrogens last, machine-learned potential, ±0.4 kJ/mol)

**N#CC[C@H]1C[C@@H]1F**

| conformer | shape | ΔE (kJ/mol) |
| --- | --- | --- |
| 1 | C2-C3-C4-C5 -38° | 0.0 |
| 2 | C2-C3-C4-C5 79° | 2.3 |

**N#CC[C@H]1C[C@H]1N**

| conformer | shape | ΔE (kJ/mol) |
| --- | --- | --- |
| 1 | C2-C3-C4-C5 -150°; C5-C6-N7-H14 -83° | 0.0 |
| 2 | C2-C3-C4-C5 77°; C5-C6-N7-H14 -76° | 3.0 |
| 3 | C2-C3-C4-C5 -147°; C5-C6-N7-H14 137° | 12.8 |
| 4 | C2-C3-C4-C5 -19°; C5-C6-N7-H14 141° | 14.3 |

**N#CC[C@H]1C[C@@H]1N**

| conformer | shape | ΔE (kJ/mol) |
| --- | --- | --- |
| 1 | C2-C3-C4-C5 -151°; C5-C6-N7-H14 87° | 0.0 |
| 2 | C2-C3-C4-C5 82°; C5-C6-N7-H14 -157° | 2.1 |
| 3 | C2-C3-C4-C5 -35°; C5-C6-N7-H14 77° | 9.2 |
| 4 | C2-C3-C4-C5 81°; C5-C6-N7-H14 -142° | 9.9 |
| 5 | C2-C3-C4-C5 -38°; C5-C6-N7-H14 -27° | 10.2 |